## Electron affinities of radicals (calculated, isolated molecules, 298.15 K, ±0.02 eV)

radical: anion | electron affinity (eV)
O=C([CH]O)OCCc1ccccc1: O=C([CH-]O)OCCc1ccccc1 | 1.398
[O]CC(=O)OCCc1ccccc1: O=C(C[O-])OCCc1ccccc1 | 2.474
[NH]C(=O)CC(=O)C=CCC(=O)O: [NH-]C(=O)CC(=O)C=CCC(=O)O | 3.929
NC(=O)[CH]C(=O)C=CCC(=O)O: NC(=O)[CH-]C(=O)C=CCC(=O)O | 3.067
NC(=O)CC(=O)C=C[CH]C(=O)O: NC(=O)CC(=O)C=C[CH-]C(=O)O | 3.012
NC(=O)CC(=O)C=CCC([O])=O: NC(=O)CC(=O)C=CCC(=O)[O-] | 4.040
C[Si](C)(C)C1([N]S(=O)(=O)c2cc[nH]c2)CCOCOCC1: C[Si](C)(C)C1([N-]S(=O)(=O)c2cc[nH]c2)CCOCOCC1 | 2.905
C[Si](C)(C)C1(NS(=O)(=O)C2=C[N]C=C2)CCOCOCC1: C[Si](C)(C)C1(NS(=O)(=O)c2cc[n-]c2)CCOCOCC1 | 3.388